**Conformers, computed (gas phase, atoms numbered as in the SMILES, hydrogens last, machine-learned potential, ±0.4 kJ/mol)**

**NC(=O)c1cc2ccc(S)cc2o1**

conformer	shape	relative energy (kJ/mol)
1	H14-N1-C2-O3 2°; N1-C2-C4-C5 180°; C8-C9-S10-H19 -4°	0.00
2	H14-N1-C2-O3 2°; N1-C2-C4-C5 -179°; C8-C9-S10-H19 -180°	0.05
3	H14-N1-C2-O3 -10°; N1-C2-C4-C5 12°; C8-C9-S10-H19 -177°	15.36
4	H14-N1-C2-O3 -158°; N1-C2-C4-C5 16°; C8-C9-S10-H19 15°	16.07

**NC(=O)c1ccc2cc(Br)oc2c1**

conformer	shape	relative energy (kJ/mol)
1	H14-N1-C2-O3 10°; N1-C2-C4-C5 -19°	0.00
2	H14-N1-C2-O3 158°; N1-C2-C4-C5 162°	0.43